**Deprotonation enthalpies of COC(=O)NCCO, calculated (isolated molecules, 298.15 K, from a machine-learned potential, ±0.5 kcal/mol)**

{"ion_formed": "COC(=O)[N-]CCO", "atom": "N", "deprotonation_enthalpy_kcal_per_mol": 352.8}
{"ion_formed": "COC(=O)NCC[O-]", "atom": "O", "deprotonation_enthalpy_kcal_per_mol": 363.6}